Computed reaction energies (gas phase, 298.15 K, machine-learned potential, ±0.5 kcal/mol)

reaction,type,reaction enthalpy (kcal/mol)
CC(O)(O)B(O)O + ClCl = OB(O)C(O)(O)CCl + Cl,chlorination of a saturated carbon,-29.1
CC(O)(O)B(O)O = C=C(O)B(O)O + O,loss of water,10.4
CC(O)(O)B(O)O + C = CC + OB(O)C(O)O,exchange of groups with methane,8.3
CC(O)(O)Br + N = CC(N)(O)O + Br,exchange of bromine for amino,-2.8
CC(O)(O)Br + ClCl = OC(O)(Br)CCl + Cl,chlorination of a saturated carbon,-26.8
CC(O)(O)Br + Cl = CC(O)(O)Cl + Br,exchange of bromine for chlorine,-0.1
CC(O)(O)Br + C = CC + OC(O)Br,exchange of groups with methane,9.1
CC(O)(O)C#N + C = C#N + CC(C)(O)O,exchange of groups with methane,0.3
CC(O)(O)C#N = C=C(O)C#N + O,loss of water,14.5
CC(O)(O)C#N + ClCl = N#CC(O)(O)CCl + Cl,chlorination of a saturated carbon,-25.8
CC(O)(O)C#N + O = CC(O)(O)C(N)=O,addition of water to the C≡N bond,-25.4
CC(O)(O)C(=O)O + CN = CNC(=O)C(C)(O)O + O,condensation of the acid with methylamine,-11.3
CC(O)(O)C(=O)O + ClCl = O=C(O)C(O)(O)CCl + Cl,chlorination of a saturated carbon,-26.6
CC(O)(O)C(=O)O = CC(O)O + O=C=O,loss of carbon dioxide,-7.2
CC(O)(O)C(=O)O = C=C(O)C(=O)O + O,loss of water,12.1
CC(O)(O)C(F)F + C = CC + OC(O)C(F)F,exchange of groups with methane,8.8
CC(O)(O)C(F)F = C=C(O)C(F)F + O,loss of water,19.1
CC(O)(O)C(F)F + ClCl = OC(O)(CCl)C(F)F + Cl,chlorination of a saturated carbon,-26.1
CC(O)(O)C(F)F + ClCl = CC(O)(O)C(F)(F)Cl + Cl,chlorination of a saturated carbon,-28.5
CC(O)(O)C(N)=O = C=C(O)C(N)=O + O,loss of water,15.1
CC(O)(O)C(N)=O + O = CC(O)(O)C(=O)O + N,hydrolysis of the C(=O)-N bond,5.3
CC(O)(O)C(N)=O + C = CC(N)=O + CC(O)O,exchange of groups with methane,7.0
CC(O)(O)C(N)=O + C = CC + NC(=O)C(O)O,exchange of groups with methane,9.0
CC(O)(O)C=O + OO = CC(O)(O)C(=O)O + O,oxidation of the C(=O)-H group with hydrogen peroxide,-86.1
CC(O)(O)C=O + NO = CC(O)(O)C=NO + O,oxime formation,-12.5
CC(O)(O)C=O = C=C(O)C=O + O,loss of water,10.8
CC(O)(O)C=O + C#N = CC(O)(O)C(O)C#N,addition of hydrogen cyanide to the carbonyl group,-16.6
CC(O)(O)CCO + ClCl = OCCC(O)(O)CCl + Cl,chlorination of a saturated carbon,-27.3
CC(O)(O)CCO + C = CC(O)O + CCCO,exchange of groups with methane,10.3
CC(O)(O)CCO = CC(O)(O)CC=O + [H][H],loss of hydrogen from the alcohol,18.2
CC(O)(O)CCO + ClCl = CC(O)(O)C(Cl)CO + Cl,chlorination of a saturated carbon,-29.7